# Computed bond strengths (isolated molecules, 298.15 K, ±2 kJ/mol)

## C=CCCC[SiH3]

bond	radicals formed	bond dissociation enthalpy (kJ/mol)
C-H	[CH]=CCCC[SiH3] + [H] (hydrogen atom)	465
C-H	C=[C]CCC[SiH3] + [H] (hydrogen atom)	451
C-C	[CH]=C (vinyl radical) + [CH2]CC[SiH3]	421
C-H	C=CCC[CH][SiH3] + [H] (hydrogen atom)	408
C-H	C=CC[CH]C[SiH3] + [H] (hydrogen atom)	405
Si-H	C=CCCC[SiH2] + [H] (hydrogen atom)	387
C-C	[CH2]CC=C + [CH2][SiH3]	362
C-Si	[CH2]CCC=C + [SiH3]	359
C-H	C=C[CH]CC[SiH3] + [H] (hydrogen atom)	358
C-C	[CH2]C=C (allyl radical) + [CH2]C[SiH3]	303

## CC#CCCCC=O

bond	radicals formed	bond dissociation enthalpy (kJ/mol)
C-C	[C]#CC + [CH2]CCC=O	523
C-C	[CH3] (methyl radical) + [C]#CCCCC=O	523
C-H	CC#CC[CH]CC=O + [H] (hydrogen atom)	420
C-H	CC#CCC[CH]C=O + [H] (hydrogen atom)	381
C-H	[CH2]C#CCCCC=O + [H] (hydrogen atom)	380
C-H	CC#CCCC[C]=O + [H] (hydrogen atom)	374
C-H	CC#C[CH]CCC=O + [H] (hydrogen atom)	373
C-C	[CH2]CCC#CC + [CH]=O (formyl radical)	353
C-C	[CH2]CC#CC + [CH2]C=O	353
C-C	[CH2]C#CC + [CH2]CC=O	329

## CC#CCCCCl

bond	radicals formed	bond dissociation enthalpy (kJ/mol)
C-C	[CH3] (methyl radical) + [C]#CCCCCl	524
C-C	[C]#CC + [CH2]CCCl	523
C-H	CC#CC[CH]CCl + [H] (hydrogen atom)	415
C-H	CC#CCC[CH]Cl + [H] (hydrogen atom)	411
C-H	[CH2]C#CCCCCl + [H] (hydrogen atom)	381
C-C	[CH2]CC#CC + [CH2]Cl	377
C-H	CC#C[CH]CCCl + [H] (hydrogen atom)	374
C-Cl	[CH2]CCC#CC + [Cl] (chlorine atom)	358
C-C	[CH2]C#CC + [CH2]CCl	329

## CC#CCCCO

bond	radicals formed	bond dissociation enthalpy (kJ/mol)
C-C	[C]#CC + [CH2]CCO	524
C-C	[CH3] (methyl radical) + [C]#CCCCO	524
O-H	CC#CCCC[O] + [H] (hydrogen atom)	440
C-H	CC#CC[CH]CO + [H] (hydrogen atom)	421
C-O	[CH2]CCC#CC + [OH] (hydroxyl radical)	397
C-H	CC#CCC[CH]O + [H] (hydrogen atom)	393
C-H	[CH2]C#CCCCO + [H] (hydrogen atom)	381
C-C	[CH2]CC#CC + [CH2]O	368
C-H	CC#C[CH]CCO + [H] (hydrogen atom)	368
C-C	[CH2]C#CC + [CH2]CO	331

## CC#CCCC[N+](=O)[O-]

bond	radicals formed	bond dissociation enthalpy (kJ/mol)
C-C	[CH3] (methyl radical) + [C]#CCCC[N+](=O)[O-]	526
C-C	[C]#CC + [CH2]CC[N+](=O)[O-]	523
C-H	CC#CC[CH]C[N+](=O)[O-] + [H] (hydrogen atom)	418
C-H	CC#CCC[CH][N+](=O)[O-] + [H] (hydrogen atom)	406
C-C	[CH2]CC#CC + [CH2][N+](=O)[O-]	385
C-H	[CH2]C#CCCC[N+](=O)[O-] + [H] (hydrogen atom)	381
C-H	CC#C[CH]CC[N+](=O)[O-] + [H] (hydrogen atom)	373
C-C	[CH2]C#CC + [CH2]C[N+](=O)[O-]	335
C-N	[CH2]CCC#CC + O=[N+][O-]	262

## CC(=O)CCCCC(C)(C)C

bond	radicals formed	bond dissociation enthalpy (kJ/mol)
C-H	[CH2]C(C)(C)CCCCC(C)=O + [H] (hydrogen atom)	426
C-H	CC(=O)CCC[CH]C(C)(C)C + [H] (hydrogen atom)	415
C-H	CC(=O)C[CH]CCC(C)(C)C + [H] (hydrogen atom)	414
C-H	CC(=O)CC[CH]CC(C)(C)C + [H] (hydrogen atom)	410
C-H	[CH2]C(=O)CCCCC(C)(C)C + [H] (hydrogen atom)	403
C-H	CC(=O)[CH]CCCC(C)(C)C + [H] (hydrogen atom)	384
C-C	[CH2]CCC(C)=O + [CH2]C(C)(C)C	372
C-C	[CH2]CC(C)=O + [CH2]CC(C)(C)C	370
C-C	C[C](C)CCCCC(C)=O + [CH3] (methyl radical)	365
C-C	[CH2]CCCC(C)=O + C[C](C)C (tert-butyl radical)	359
C-C	[CH3] (methyl radical) + CC(C)(C)CCCC[C]=O	353
C-C	[CH2]C(C)=O + [CH2]CCC(C)(C)C	352
C-C	C[C]=O (acetyl radical) + [CH2]CCCC(C)(C)C	351

## CC(=O)CCCCC(C)=O

bond	radicals formed	bond dissociation enthalpy (kJ/mol)
C-H	CC(=O)C[CH]CCC(C)=O + [H] (hydrogen atom)	412
C-H	[CH2]C(=O)CCCCC(C)=O + [H] (hydrogen atom)	411
C-C	[CH2]CC(C)=O + [CH2]CC(C)=O	383
C-H	CC(=O)[CH]CCCC(C)=O + [H] (hydrogen atom)	382
C-C	[CH2]C(C)=O + [CH2]CCC(C)=O	362
C-C	[CH3] (methyl radical) + CC(=O)CCCC[C]=O	362
C-C	C[C]=O (acetyl radical) + [CH2]CCCC(C)=O	360

## CC(=O)CCCCC(C)C

bond	radicals formed	bond dissociation enthalpy (kJ/mol)
C-H	[CH2]C(C)CCCCC(C)=O + [H] (hydrogen atom)	425
C-H	CC(=O)CC[CH]CC(C)C + [H] (hydrogen atom)	415
C-H	CC(=O)CCC[CH]C(C)C + [H] (hydrogen atom)	415
C-H	CC(=O)C[CH]CCC(C)C + [H] (hydrogen atom)	415
C-H	C[C](C)CCCCC(C)=O + [H] (hydrogen atom)	406
C-H	[CH2]C(=O)CCCCC(C)C + [H] (hydrogen atom)	403
C-H	CC(=O)[CH]CCCC(C)C + [H] (hydrogen atom)	384
C-C	[CH2]CC(C)=O + [CH2]CC(C)C	372
C-C	[CH2]CCC(C)=O + [CH2]C(C)C	372
C-C	C[CH]CCCCC(C)=O + [CH3] (methyl radical)	367
C-C	[CH2]CCCC(C)=O + C[CH]C (isopropyl radical)	364
C-C	[CH3] (methyl radical) + CC(C)CCCC[C]=O	353
C-C	[CH2]C(C)=O + [CH2]CCC(C)C	351
C-C	C[C]=O (acetyl radical) + [CH2]CCCC(C)C	351